Calculated reaction enthalpies from bond strengths (isolated molecules, 298.15 K, bond dissociation enthalpies in kJ/mol, machine-learned potential, ±2 kJ/mol)

SCc1cccs1 + hydrogen peroxide (OO) -> 2-hydroxythiophene (Oc1cccs1) + OCS; broken C-C in SCc1cccs1 422.3, O-O in hydrogen peroxide (OO) 209.5; formed C-O in 2-hydroxythiophene (Oc1cccs1) 462.6, C-O in OCS 372.7; ΔH 631.8 - 835.3 = -203.5 kJ/mol